Computed enthalpies of isomers (isolated molecules, 298.15 K)

C8H12O2 (±0.2 kcal/mol):

isomer: ΔH relative to the lowest isomer listed (kcal/mol)
- O=C(O)C[C@H]1[C@H]2CCC[C@H]21: 4.0
- O=C(O)C[C@@H]1[C@H]2CCC[C@H]21: 0.0

C8H11N (±0.19 kcal/mol):

- C#C[C@H]1C=CCC[C@H]1N: 0.7
- C#C[C@H]1C=CCC[C@@H]1N: 0.0

C8H15OP (±0.2 kcal/mol):

- C=C(C)[C@H](O)/C=C/P(C)C: 0.0
- C=C(C)[C@H](O)/C=C\P(C)C: 0.8

C8H11ClN2 (±0.5 kcal/mol):

- NCc1cccc(NCCl)c1: 14.4
- CC(C)(C)c1ncncc1Cl: 14.6
- CC(C)(C)c1cnc(Cl)nc1: 12.7
- Nc1ccc(C[C@H](N)Cl)cc1: 2.8
- CCc1cc(N)nc(Cl)c1C: 0.0
- CN(C)c1cccnc1CCl: 26.3
- Cc1cc(Cl)nc(N(C)C)c1: 13.9
- Nc1ccc([C@H](N)CCl)cc1: 7.1
- ClCc1cc(C2CCC2)[nH]n1: 39.9
- NCC[C@H](Cl)c1ccncc1: 15.9
- NC[C@H](Cl)Cc1ccncc1: 13.7
- CC(C)(C)c1cnc(Cl)cn1: 14.2

C6H9NO4 (±0.2 kcal/mol):

- O=C(/C=C\C[N+](=O)[O-])CCO: 0.0
- O=C(/C=C/C[N+](=O)[O-])CCO: 0.1

C12H10N2O4 (±0.3 kcal/mol):

- O=[N+]([O-])c1ccc([C@@H]2C=C[C@@H]([N+](=O)[O-])C=C2)cc1: 0.9
- O=[N+]([O-])c1ccc([C@@H]2C=C[C@H]([N+](=O)[O-])C=C2)cc1: 0.0

C12H9NO4 (±0.3 kcal/mol):

- N#Cc1ccc([C@H]2COC(=O)[C@H]2C(=O)O)cc1: 2.9
- N#Cc1ccc([C@H]2COC(=O)[C@@H]2C(=O)O)cc1: 0.0

C5H5N5O3S (±0.2 kcal/mol):

- CS(=O)(=O)/C(=N\O)n1ncc(C#N)n1: 0.4
- CS(=O)(=O)/C(=N/O)n1ncc(C#N)n1: 0.0